**Computed reaction thermochemistry (isolated molecules, 298.15 K, ±0.03 eV)**

reaction	ΔH (eV)	ΔG (eV)
O=[N+]([O-])OCC(F)F + ClCl -> O=[N+]([O-])OC(Cl)C(F)F + Cl	-1.140	-1.121
O=[N+]([O-])OCC(F)F + C -> CCO[N+](=O)[O-] + FCF	0.149	0.074